# Effects of one substituent, calculated (isolated molecules, 298.15 K, ±0.02 eV)

## Bond dissociation enthalpy

substituent: molecule; product; bond dissociation enthalpy (eV)
- propargyl: C#CCCC(=N)C1CCC1; C#CCCC(=[N])C1CCC1 + [H]; 3.956
- acetyl: CC(=O)CC(=N)C1CCC1; CC(=O)CC(=[N])C1CCC1 + [H]; 3.957
- amino: N=C(CN)C1CCC1; [N]=C(CN)C1CCC1 + [H]; 3.961
- H: CC(=N)C1CCC1; CC(=[N])C1CCC1 + [H]; 3.948
- 2-thienyl: N=C(Cc1cccs1)C1CCC1; [N]=C(Cc1cccs1)C1CCC1 + [H]; 3.939
- 4-fluorophenyl: N=C(Cc1ccc(F)cc1)C1CCC1; [N]=C(Cc1ccc(F)cc1)C1CCC1 + [H]; 3.930

- methylsulfonyl: CC(=O)OC1CCN(S(C)(=O)=O)C(=O)C1; CC(=O)OC1[CH]CN(S(C)(=O)=O)C(=O)C1 + [H]; 4.343
- nitro: CC(=O)OC1CCN([N+](=O)[O-])C(=O)C1; CC(=O)OC1[CH]CN([N+](=O)[O-])C(=O)C1 + [H]; 4.438
- tert-butyl: CC(=O)OC1CCN(C(C)(C)C)C(=O)C1; CC(=O)OC1[CH]CN(C(C)(C)C)C(=O)C1 + [H]; 4.360
- hydroxy: CC(=O)OC1CCN(O)C(=O)C1; CC(=O)OC1[CH]CN(O)C(=O)C1 + [H]; 4.390
- phenyl: CC(=O)OC1CCN(c2ccccc2)C(=O)C1; CC(=O)OC1[CH]CN(c2ccccc2)C(=O)C1 + [H]; 4.368
- acetamido: CC(=O)NN1CCC(OC(C)=O)CC1=O; CC(=O)NN1C[CH]C(OC(C)=O)CC1=O + [H]; 4.363
- ethynyl: C#CN1CCC(OC(C)=O)CC1=O; C#CN1C[CH]C(OC(C)=O)CC1=O + [H]; 4.367
- methoxy: CON1CCC(OC(C)=O)CC1=O; CON1C[CH]C(OC(C)=O)CC1=O + [H]; 4.386

## Deprotonation enthalpy

substituent: molecule; product; deprotonation enthalpy (eV)
- methylthio: C=CC(OC(=O)CSC)SC; C=CC(OC(=O)[CH-]SC)SC; 15.288
- 4-methylphenyl: C=CC(OC(=O)CSC)c1ccc(C)cc1; C=CC(OC(=O)[CH-]SC)c1ccc(C)cc1; 15.453
- carbamoyl: C=CC(OC(=O)CSC)C(N)=O; C=CC(OC(=O)[CH-]SC)C(N)=O; 15.053
- H: C=CCOC(=O)CSC; C=CCOC(=O)[CH-]SC; 15.529
- allyl: C=CCC(C=C)OC(=O)CSC; C=CCC(C=C)OC(=O)[CH-]SC; 15.465
- ethyl: C=CC(CC)OC(=O)CSC; C=CC(CC)OC(=O)[CH-]SC; 15.520